# Bonds broken and formed, calculated (isolated molecules, 298.15 K, bond dissociation enthalpies in kcal/mol, machine-learned potential, ±0.5 kcal/mol)

C=C(OC(F)(F)F)C1CC1 + C -> C=C(OC)C1CC1 + FC(F)F
Broken: O-C in C=C(OC(F)(F)F)C1CC1 75.6, C-H in C 104.7
Formed: O-C in C=C(OC)C1CC1 59.7, C-H in FC(F)F 106.6
ΔH = 180.3 - 166.3 = 14.0 kcal/mol